Reaction enthalpies from bond strengths (computed, isolated molecules, 298.15 K, bond dissociation enthalpies in kJ/mol, from a machine-learned potential, ±2 kJ/mol)

CC(=O)CC(=O)NCc1cccs1 + water, O -> CC(=O)CO + O=CNCc1cccs1; broken C-C in CC(=O)CC(=O)NCc1cccs1 349.5, O-H in water, O 496.4; formed C-O in CC(=O)CO 378.1, C-H in O=CNCc1cccs1 394.5; ΔH 845.9 - 772.6 = 73.3 kJ/mol

CC(=O)CCC(=O)NCc1ccc(Cl)cc1 + hydrogen sulfide, S -> CC(=O)S + CCC(=O)NCc1ccc(Cl)cc1; broken C-C in CC(=O)CCC(=O)NCc1ccc(Cl)cc1 367.2, S-H in hydrogen sulfide, S 380.5; formed C-S in CC(=O)S 310.1, C-H in CCC(=O)NCc1ccc(Cl)cc1 425.5; ΔH 747.7 - 735.6 = 12.1 kJ/mol

CC(=O)CCNC(=O)Cc1ccco1 + hydrogen, [H][H] -> O=CCCNC(=O)Cc1ccco1 + methane, C; broken C-C in CC(=O)CCNC(=O)Cc1ccco1 359.3, H-H in hydrogen, [H][H] 435.4; formed C-H in O=CCCNC(=O)Cc1ccco1 376.3, C-H in methane, C 438.0; ΔH 794.7 - 814.3 = -19.6 kJ/mol

CC(=O)CCNC(C)=O + hydrogen chloride, Cl -> CC(=O)NCC(Cl)C(C)=O + hydrogen, [H][H]; broken C-H in CC(=O)CCNC(C)=O 395.2, Cl-H in hydrogen chloride, Cl 431.1; formed C-Cl in CC(=O)NCC(Cl)C(C)=O 321.1, H-H in hydrogen, [H][H] 435.4; ΔH 826.3 - 756.5 = 69.8 kJ/mol

CC(=O)CNC(=O)CC(=O)O + methane, C -> CC(=O)CC(=O)O + CC(=O)CN; broken C-N in CC(=O)CNC(=O)CC(=O)O 423.8, C-H in methane, C 438.0; formed C-C in CC(=O)CC(=O)O 359.8, N-H in CC(=O)CN 419.7; ΔH 861.8 - 779.5 = 82.3 kJ/mol